# Calculated heats of reaction (gas phase, 298.15 K, ±3 kJ/mol)

reaction: type; ΔH (kJ/mol)
- CN=C(Cc1cccs1)C(=O)O + ClCl → O=C(O)C(Cc1cccs1)=NCCl + Cl: chlorination of a saturated carbon; -110.9
- CN=C(Cc1cccs1)C(=O)O + C → CC(=O)O + CN=CCc1cccs1: exchange of groups with methane; 16.5
- CN=C(Cc1cccs1)C(=O)O + C → CN=C(C)C(=O)O + Cc1cccs1: exchange of groups with methane; 8.0
- CN=C(Cc1cccs1)C(=O)O + ClCl → CN=C(C(=O)O)C(Cl)c1cccs1 + Cl: chlorination of a saturated carbon; -101.6
- CN=C(Cc1cccs1)C(F)(F)F + [H][H] → CNC(Cc1cccs1)C(F)(F)F: hydrogenation of the C=N bond; -106.9
- CN=C(Cc1cccs1)C(F)(F)F + C → CC(F)(F)F + CN=CCc1cccs1: exchange of groups with methane; -17.9
- CN=C(Cc1cccs1)C(F)(F)F + C → CCc1cccs1 + CN=CC(F)(F)F: exchange of groups with methane; 20.2
- CN=C(Cc1cccs1)C(F)(F)F + O[N+](=O)[O-] → CN=C(Cc1cc([N+](=O)[O-])cs1)C(F)(F)F + O: nitration of the aromatic ring with nitric acid; -117.9
- CN=C(Cc1ccncc1)C(=O)O + CO → CN=C(Cc1ccncc1)C(=O)OC + O: esterification with methanol; -3.9
- CN=C(Cc1ccncc1)C(=O)O + ClCl → CN=C(Cc1ccnc(Cl)c1)C(=O)O + Cl: chlorination of the aromatic ring; -129.3
- CN=C(Cc1ccncc1)C(=O)O → CN=CCc1ccncc1 + O=C=O: loss of carbon dioxide; -22.6
- CN=C(Cc1ccncc1)C(=O)O + ClCl → CN=C(Cc1ccncc1Cl)C(=O)O + Cl: chlorination of the aromatic ring; -120.1
- CN=C(Cc1ccncc1)[Si](C)(C)C + C → CCc1ccncc1 + CN=C[Si](C)(C)C: exchange of groups with methane; 20.4
- CN=C(Cc1ccncc1)[Si](C)(C)C + ClCl → CN=C(C(Cl)c1ccncc1)[Si](C)(C)C + Cl: chlorination of a saturated carbon; -114.8
- CN=C(Cc1ccncc1)[Si](C)(C)C + [H][H] → CNC(Cc1ccncc1)[Si](C)(C)C: hydrogenation of the C=N bond; -88.1
- CN=C(Cc1ccncc1)[Si](C)(C)C + O[N+](=O)[O-] → CN=C(Cc1ccnc([N+](=O)[O-])c1)[Si](C)(C)C + O: nitration of the aromatic ring with nitric acid; -122.3
- CN=C(Cl)Cc1ccc(C(F)(F)F)cc1 + O[N+](=O)[O-] → CN=C(Cl)Cc1ccc(C(F)(F)F)c([N+](=O)[O-])c1 + O: nitration of the aromatic ring with nitric acid; -91.3
- CN=C(Cl)Cc1ccc(C(F)(F)F)cc1 + C → CN=C(C)Cl + Cc1ccc(C(F)(F)F)cc1: exchange of groups with methane; 6.4
- CN=C(Cl)Cc1ccc(C(F)(F)F)cc1 + ClCl → CN=C(Cl)Cc1ccc(C(F)(F)F)cc1Cl + Cl: chlorination of the aromatic ring; -117.2
- CN=C(Cl)Cc1ccc(C(F)(F)F)cc1 + ClCl → CN=C(Cl)C(Cl)c1ccc(C(F)(F)F)cc1 + Cl: chlorination of a saturated carbon; -106.2
- CN=C(Cl)Cc1ccc(F)cc1 + C → CCc1ccc(F)cc1 + CN=CCl: exchange of groups with methane; 36.1
- CN=C(Cl)Cc1ccc(F)cc1 + O[N+](=O)[O-] → CN=C(Cl)Cc1ccc(F)cc1[N+](=O)[O-] + O: nitration of the aromatic ring with nitric acid; -114.7
- CN=C(Cl)Cc1ccc(F)cc1 + ClCl → CN=C(Cl)C(Cl)c1ccc(F)cc1 + Cl: chlorination of a saturated carbon; -107.9
- CN=C(Cl)Cc1ccc(F)cc1 + [H][H] → CNC(Cl)Cc1ccc(F)cc1: hydrogenation of the C=N bond; -91.0